Computed deprotonation enthalpies of CC(O)C(O)S(C)(=O)=O (isolated molecules, 298.15 K, machine-learned potential, ±0.02 eV)

| ion formed | atom | deprotonation enthalpy (eV) |
| --- | --- | --- |
| CC(O)C([O-])S(C)(=O)=O | O | 14.808 |
| CC([O-])C(O)S(C)(=O)=O | O | 15.178 |
| [CH2-]S(=O)(=O)C(O)C(C)O | C | 15.513 |
| CC(O)[C-](O)S(C)(=O)=O | C | 15.953 |